**Electron affinities of radicals (computed, isolated molecules, 298.15 K, machine-learned potential, ±2 kJ/mol)**

{"radical": "[CH2]C(=O)Nc1cc(C(N)=O)ccn1", "anion": "[CH2-]C(=O)Nc1cc(C(N)=O)ccn1", "electron_affinity_kj_per_mol": 222}
{"radical": "CC(=O)[N]c1cc(C(N)=O)ccn1", "anion": "CC(=O)[N-]c1cc(C(N)=O)ccn1", "electron_affinity_kj_per_mol": 312}
{"radical": "CC(=O)Nc1cc(C([NH])=O)ccn1", "anion": "CC(=O)Nc1cc(C([NH-])=O)ccn1", "electron_affinity_kj_per_mol": 330}
{"radical": "[NH]CN1CCOC(c2ccccc2)C1", "anion": "[NH-]CN1CCOC(c2ccccc2)C1", "electron_affinity_kj_per_mol": 124}
{"radical": "[CH2]C(=O)NC=CCCN", "anion": "[CH2-]C(=O)NC=CCCN", "electron_affinity_kj_per_mol": 171}
{"radical": "CC(=O)[N]C=CCCN", "anion": "CC(=O)[N-]C=CCCN", "electron_affinity_kj_per_mol": 239}
{"radical": "C[CH]C(=O)N(C)COC(C)=O", "anion": "C[CH-]C(=O)N(C)COC(C)=O", "electron_affinity_kj_per_mol": 166}
{"radical": "[CH2]C(=O)OCN(C)C(=O)CC", "anion": "[CH2-]C(=O)OCN(C)C(=O)CC", "electron_affinity_kj_per_mol": 210}
{"radical": "COC(=O)[C](O)C(=O)CO", "anion": "COC(=O)[C-](O)C(=O)CO", "electron_affinity_kj_per_mol": 247}
{"radical": "COC(=O)C([O])C(=O)CO", "anion": "COC(=O)C([O-])C(=O)CO", "electron_affinity_kj_per_mol": 316}
{"radical": "COC(=O)C(O)C(=O)[CH]O", "anion": "COC(=O)C(O)C(=O)[CH-]O", "electron_affinity_kj_per_mol": 198}
{"radical": "[CH2]C(=O)NCC(CN)OC(C)=O", "anion": "[CH2-]C(=O)NCC(CN)OC(C)=O", "electron_affinity_kj_per_mol": 182}
{"radical": "CC(=O)[N]CC(CN)OC(C)=O", "anion": "CC(=O)[N-]CC(CN)OC(C)=O", "electron_affinity_kj_per_mol": 293}
{"radical": "[CH2]C(=O)OC(CN)CNC(C)=O", "anion": "[CH2-]C(=O)OC(CN)CNC(C)=O", "electron_affinity_kj_per_mol": 239}